Conformers, computed (isolated molecules, atoms numbered as in the SMILES, hydrogens last, ±0.1 kcal/mol):

**OCCN1CC[C@H](NO)[C@@H]1C(F)(F)F**

| conformer | shape | energy above the lowest (kcal/mol) |
| --- | --- | --- |
| 1 | H15-O1-C2-C3 -34°; O1-C2-C3-N4 56°; C2-C3-N4-C5 69°; C6-C7-N8-O9 174°; C7-N8-O9-H26 -123°; hydrogen bond O1-H···N4 2.25 Å | 0.00 |
| 2 | H15-O1-C2-C3 55°; O1-C2-C3-N4 -62°; C2-C3-N4-C5 159°; C6-C7-N8-O9 59°; C7-N8-O9-H26 128° | 1.17 |
| 3 | H15-O1-C2-C3 -34°; O1-C2-C3-N4 54°; C2-C3-N4-C5 -162°; C6-C7-N8-O9 180°; C7-N8-O9-H26 -123°; hydrogen bond O1-H···N4 2.23 Å | 1.62 |
| 4 | H15-O1-C2-C3 -179°; O1-C2-C3-N4 -177°; C2-C3-N4-C5 163°; C6-C7-N8-O9 166°; C7-N8-O9-H26 116° | 2.22 |
| 5 | H15-O1-C2-C3 -72°; O1-C2-C3-N4 -64°; C2-C3-N4-C5 -63°; C6-C7-N8-O9 164°; C7-N8-O9-H26 115° | 2.36 |

**CS(=O)(=O)c1ncc2c(n1)C[C@H]2C#N**

| conformer | shape | energy above the lowest (kcal/mol) |
| --- | --- | --- |
| 1 | C1-S2-C5-N6 5° | 0.00 |
| 2 | C1-S2-C5-N6 176° | 0.37 |

**CCc1cc(CC)cc(NC(C)=O)c1**

| conformer | shape | energy above the lowest (kcal/mol) |
| --- | --- | --- |
| 1 | C1-C2-C3-C4 88°; C4-C5-C6-C7 94°; C8-C9-N10-C11 4°; C9-N10-C11-C12 -179° | 0.00 |
| 2 | C1-C2-C3-C4 82°; C4-C5-C6-C7 -96°; C8-C9-N10-C11 -8°; C9-N10-C11-C12 -176° | 0.02 |
| 3 | C1-C2-C3-C4 -91°; C4-C5-C6-C7 -180°; C8-C9-N10-C11 -179°; C9-N10-C11-C12 177° | 0.80 |
| 4 | C1-C2-C3-C4 25°; C4-C5-C6-C7 -83°; C8-C9-N10-C11 -179°; C9-N10-C11-C12 178° | 0.93 |

**Cl[C@H]1CCC[C@H](Cl)N1**

| conformer | shape | energy above the lowest (kcal/mol) |
| --- | --- | --- |
| 1 | Cl1 on C2 axial; Cl7 on C6 equatorial | 0.00 |
| 2 | Cl1 on C2 axial; Cl7 on C6 equatorial | 5.97 |